Computed bonds broken and formed (isolated molecules, 298.15 K, bond dissociation enthalpies in kJ/mol, ±2 kJ/mol)

CCc1cccc(CO)n1 + bromine (BrBr) → OCc1cccc(Br)n1 + bromoethane (CCBr); broken C-C in CCc1cccc(CO)n1 419.5, Br-Br in bromine (BrBr) 192.5; formed C-Br in OCc1cccc(Br)n1 327.3, C-Br in bromoethane (CCBr) 296.5; ΔH 612.0 - 623.8 = -11.8 kJ/mol